**Geometry and vibrations (calculated, isolated molecules, Å, at the energy minimum)**

CSc1cccc(/C=C\C2CCC2)c1, C13H16S:

Vibrational wavenumbers, cm⁻¹: 26, 50, 59, 76, 126, 142, 180, 205, 225, 260, 296, 345, 356, 416, 431, 476, 506, 582, 600, 684, 691, 712, 750, 753, 791, 794, 811, 894, 899, 911, 920, 939, 959, 976, 987, 989, 992, 995, 1013, 1042, 1104, 1109, 1126, 1140, 1188, 1203, 1223, 1239, 1255, 1265, 1269, 1278, 1289, 1304, 1342, 1347, 1360, 1446, 1453, 1475, 1481, 1490, 1493, 1511, 1517, 1614, 1635, 1686, 3042, 3051, 3055, 3068, 3069, 3107, 3118, 3129, 3131, 3133, 3147, 3158, 3176, 3184, 3201, 3217
Zero-point energy: 159.7 kcal/mol
Entropy at 298.15 K (vibrations below 60 cm^-1 counted as 60): 491.8 J/(mol K)
Rotational constants (GHz): 0.816, 0.414, 0.295

30
CSc1cccc(/C=C\C2CCC2)c1 C13H16S
C -2.2666 -0.2616 2.3063
C 1.9704 0.9819 -1.4078
H -2.9709 -1.1730 -0.2280
C -0.3961 0.5670 -1.7571
H -2.5162 0.7470 2.6275
C 0.8135 0.2625 -1.1208
C 0.7328 2.3087 -2.9939
H -1.5623 -1.7561 3.8593
C 1.9233 2.0181 -2.3460
H 2.4512 -0.3644 1.2278
H 0.3687 -1.7623 1.6320
C 3.1700 -0.6732 0.4714
H 0.7041 3.1051 -3.7243
H -0.6638 0.4128 1.0039
C -1.3712 -0.4157 1.0520
C -0.7035 -1.6234 1.7662
H -2.2773 -0.3604 -2.3126
H 2.8193 2.5823 -2.5686
C -2.0355 -0.6220 -0.2626
S 3.5348 0.6649 -0.6679
H -1.3460 1.8155 -3.2216
H -3.1847 -0.8388 2.1903
C -0.4205 1.5844 -2.7117
C -1.2123 -1.0539 3.1070
H 2.8093 -1.5547 -0.0541
C -1.6293 -0.1802 -1.4622
H -0.4775 -0.3871 3.5558
H 0.8385 -0.5616 -0.4246
H 4.1146 -0.9114 0.9542
H -1.2168 -2.5505 1.5101

CS(=O)(=O)C/C=C/C(=O)N=[N+]=[N-], C5H7N3O3S:

Vibrational wavenumbers, cm⁻¹: 31, 47, 52, 89, 125, 173, 190, 208, 226, 266, 304, 336, 402, 465, 496, 517, 556, 580, 665, 701, 721, 792, 863, 902, 926, 972, 983, 1016, 1092, 1154, 1181, 1211, 1259, 1282, 1317, 1324, 1353, 1387, 1448, 1462, 1463, 1689, 1754, 2218, 3059, 3063, 3130, 3169, 3178, 3189, 3196
Zero-point energy: 83.2 kcal/mol
Entropy at 298.15 K (vibrations below 60 cm^-1 counted as 60): 470.9 J/(mol K)
Rotational constants (GHz): 2.125, 0.323, 0.306

19
CS(=O)(=O)C/C=C/C(=O)N=[N+]=[N-] C5H7N3O3S
H 0.1300 1.8906 0.9465
O -0.4397 -1.7496 -2.1382
H 0.8499 0.7669 -2.3441
H -1.9173 -0.7685 0.0388
H -2.7845 0.5250 -0.8607
N 1.9551 -0.7206 2.0563
C -2.3365 -0.4631 -0.9154
C 0.6630 0.9511 0.8853
H -0.3713 1.6809 -1.4350
S -1.0675 -0.4615 -2.1421
O 1.1705 1.1516 3.1837
H 1.2997 -0.6733 -0.2834
N 2.4489 -1.0649 3.1519
C 1.2638 0.5180 2.1589
C 0.7605 0.2649 -0.2568
O -1.6107 0.0791 -3.3511
H -3.0680 -1.1909 -1.2587
C 0.1283 0.7181 -1.5262
N 2.9257 -1.4539 4.0904